One bond to hydrogen stretched or pressed, computed positions (Å) and forces (kcal/mol/Å, ±0.2). Atoms in the order of the SMILES, hydrogens last

| molecule | bond | relaxed length (Å) | length (Å) | force on H, away from its neighbour (kcal/mol/Å) | energy above the relaxed shape (kcal/mol) |
| --- | --- | --- | --- | --- | --- |
| CN(/C=C/C(C)(C)C)CCO | C8–H24 | 1.090 | 1.199 | -60.7 | 3.7 |
| NCC[C@@H](O)c1ccco1 | C9–H21 | 1.074 | 0.988 | 93.2 | 3.7 |

## CN(/C=C/C(C)(C)C)CCO

30
positions, forces
C 1.305 0.870 -1.879 0.1 0.6 0.8
N 1.498 0.543 -0.482 -0.2 -0.5 0.2
C 0.365 0.074 0.193 0.3 0.1 -0.8
C -0.815 -0.247 -0.351 -0.5 -0.5 -0.2
C -1.984 -0.848 0.391 0.4 2.6 0.8
C -1.733 -0.967 1.890 0.6 0.2 0.2
C -2.266 -2.242 -0.181 0.1 0.6 -0.1
C -3.213 0.037 0.159 8.8 48.4 21.6
C 2.284 1.526 0.256 0.1 0.6 -0.8
C 3.759 1.388 -0.072 0.4 0.7 0.0
O 4.199 0.068 0.158 0.4 -0.2 0.3
H 0.974 -0.013 -2.422 -0.2 -0.5 -0.3
H 0.558 1.663 -2.013 0.0 -0.1 -0.1
H 2.247 1.200 -2.308 0.0 0.0 -0.2
H 0.533 -0.054 1.253 0.1 -0.1 0.7
H -0.977 -0.106 -1.414 0.0 0.0 0.2
H -0.885 -1.619 2.102 0.0 -0.2 0.0
H -2.610 -1.391 2.378 -0.3 -0.1 0.1
H -1.537 0.009 2.337 -0.2 -0.2 -0.2
H -3.145 -2.681 0.293 -0.3 -0.3 0.1
H -1.415 -2.903 -0.015 -0.4 0.3 0.0
H -2.450 -2.189 -1.255 -0.1 -0.1 -0.2
H -4.095 -0.402 0.629 0.3 2.1 0.8
H -3.041 1.130 0.620 -9.1 -55.2 -23.5
H -3.416 0.146 -0.907 0.3 2.2 0.4
H 1.940 2.549 0.055 0.1 -0.2 0.1
H 2.148 1.329 1.318 -0.2 -0.1 0.4
H 3.958 1.687 -1.106 -0.1 0.0 0.0
H 4.338 2.045 0.575 -0.2 -0.2 -0.1
H 3.488 -0.499 -0.161 -0.3 -0.2 -0.1

## NCC[C@@H](O)c1ccco1

21
positions, forces
N -1.952 0.674 2.303 0.1 0.0 0.3
C -1.564 1.560 1.195 0.1 -0.3 -0.4
C -0.922 0.762 0.071 -0.5 0.0 -0.1
C 0.383 0.087 0.491 0.4 -0.5 0.0
O 0.174 -0.933 1.444 -0.1 0.2 0.0
C 1.062 -0.544 -0.675 0.0 -0.1 -0.2
C 1.301 -1.832 -1.019 0.1 0.1 0.0
C 1.978 -1.785 -2.283 -0.5 0.5 1.2
C 2.095 -0.475 -2.601 -35.9 -45.1 69.7
O 1.540 0.303 -1.629 -0.9 -0.6 1.4
H -2.229 1.215 3.111 0.0 0.0 0.2
H -2.755 0.119 2.036 -0.3 -0.2 -0.3
H -2.406 2.137 0.803 0.0 0.1 0.0
H -0.837 2.273 1.586 0.1 0.2 0.1
H -1.608 -0.012 -0.286 0.1 0.3 0.1
H -0.717 1.429 -0.768 0.1 0.0 0.2
H 1.050 0.861 0.898 0.0 0.1 -0.1
H -0.481 -0.577 2.065 0.0 0.1 0.1
H 1.033 -2.693 -0.435 -0.1 -0.1 0.2
H 2.330 -2.615 -2.870 0.0 0.0 0.1
H 2.489 0.008 -3.368 37.2 45.4 -72.4